Computed conformers (isolated molecules, atoms numbered as in the SMILES, hydrogens last, ±0.4 kJ/mol)

COC(=O)c1ccc(C(F)(F)F)nn1

| conformer | shape | ΔE (kJ/mol) |
| --- | --- | --- |
| 1 | C1-O2-C3-O4 0°; O2-C3-C5-C6 -176°; C7-C8-C9-F10 2° | 0.00 |
| 2 | C1-O2-C3-O4 0°; O2-C3-C5-C6 -10°; C7-C8-C9-F10 -122° | 7.60 |
| 3 | C1-O2-C3-O4 -167°; O2-C3-C5-C6 -149°; C7-C8-C9-F10 -120° | 30.70 |

COC(=O)c1ccc(Cc2ccccc2)nn1

| conformer | shape | ΔE (kJ/mol) |
| --- | --- | --- |
| 1 | C1-O2-C3-O4 0°; O2-C3-C5-C6 -179°; C7-C8-C9-C10 76°; C8-C9-C10-C11 -114° | 0.00 |
| 2 | C1-O2-C3-O4 0°; O2-C3-C5-C6 -179°; C7-C8-C9-C10 -64°; C8-C9-C10-C11 -65° | 0.08 |
| 3 | C1-O2-C3-O4 0°; O2-C3-C5-C6 179°; C7-C8-C9-C10 -64°; C8-C9-C10-C11 113° | 0.12 |
| 4 | C1-O2-C3-O4 0°; O2-C3-C5-C6 0°; C7-C8-C9-C10 -63°; C8-C9-C10-C11 -67° | 7.41 |

COC(=O)c1ccc(Cl)nn1

| conformer | shape | ΔE (kJ/mol) |
| --- | --- | --- |
| 1 | C1-O2-C3-O4 0°; O2-C3-C5-C6 180° | 0.00 |
| 2 | C1-O2-C3-O4 0°; O2-C3-C5-C6 0° | 7.61 |
| 3 | C1-O2-C3-O4 -166°; O2-C3-C5-C6 -152° | 30.35 |

COC(=O)c1ccc(N)nn1

| conformer | shape | ΔE (kJ/mol) |
| --- | --- | --- |
| 1 | C1-O2-C3-O4 0°; O2-C3-C5-C6 -179°; C7-C8-N9-H17 167° | 0.00 |
| 2 | C1-O2-C3-O4 0°; O2-C3-C5-C6 -3°; C7-C8-N9-H17 -167° | 7.39 |
| 3 | C1-O2-C3-O4 -164°; O2-C3-C5-C6 -155°; C7-C8-N9-H17 26° | 29.55 |